**Addition of methanol to the carbonyl group with CO by substituent (computed, isolated molecules, 298.15 K, ±0.03 eV)**

| substituent | molecule | product | reaction enthalpy (eV) |
| --- | --- | --- | --- |
| isopropyl | CC(C)CC(=O)CC(=O)N=[N+]=[N-] | COC(O)(CC(=O)N=[N+]=[N-])CC(C)C | -0.466 |
| H | CC(=O)CC(=O)N=[N+]=[N-] | COC(C)(O)CC(=O)N=[N+]=[N-] | -0.561 |
| carbamoyl | [N-]=[N+]=NC(=O)CC(=O)CC(N)=O | COC(O)(CC(N)=O)CC(=O)N=[N+]=[N-] | -0.602 |
| tert-butyl | CC(C)(C)CC(=O)CC(=O)N=[N+]=[N-] | COC(O)(CC(=O)N=[N+]=[N-])CC(C)(C)C | -0.377 |
| methoxy | COCC(=O)CC(=O)N=[N+]=[N-] | COCC(O)(CC(=O)N=[N+]=[N-])OC | -0.502 |
| cyano | N#CCC(=O)CC(=O)N=[N+]=[N-] | COC(O)(CC#N)CC(=O)N=[N+]=[N-] | -0.619 |
| acetamido | CC(=O)NCC(=O)CC(=O)N=[N+]=[N-] | COC(O)(CNC(C)=O)CC(=O)N=[N+]=[N-] | -0.600 |